Tautomers, computed (gas phase, 298.15 K, ±2 kJ/mol)

tautomer A: tautomer B, ΔH (A to B) (kJ/mol), ΔG (A to B) (kJ/mol)
CC(=O)N=C1C=CC=NC1C(N)=O: CC(=O)Nc1cccnc1C(N)=O, -169, -169
C=C(O)N=C1CC=CN=C1C(=N)O: CC(=O)Nc1cccnc1C(N)=O, -306, -309
C=C(O)N=C1C=CC=NC1C(=N)O: CC(=O)Nc1cccnc1C(N)=O, -307, -308
NC(O)=CNC(=O)CS: NC(=O)CNC(=O)CS, -90, -92
N=C(O)CNC(=O)CS: NC(=O)CNC(=O)CS, -49, -51
NC(=O)CNC(O)=CS: NC(=O)CNC(=O)CS, -82, -83
N=C(O)CN=C(O)CS: NC(=O)CNC(=O)CS, -106, -106
C=CCC(=O)C(=O)c1ccc(C(F)(F)F)cc1: C=CC=C(O)C(=O)c1ccc(C(F)(F)F)cc1, -14, -10
CC=CC(=O)C(=O)c1ccc(C(F)(F)F)cc1: C=CC=C(O)C(=O)c1ccc(C(F)(F)F)cc1, 5, 8
COC(=O)OB(O)C(OC)=C(O)n1nnc(N)n1: COC(=O)OB(O)C(OC)C(=O)n1nnc(N)n1, -43, -42
COC(=O)OB(O)C(OC)=C(O)n1nnc(=N)[nH]1: COC(=O)OB(O)C(OC)C(=O)n1nnc(N)n1, -157, -158
COC(=O)OB(O)C(OC)C(=O)n1nnc(=N)[nH]1: COC(=O)OB(O)C(OC)C(=O)n1nnc(N)n1, -111, -110
CC(=O)OC=C(O)N=Cc1ccncc1: CC(=O)OCC(=O)N=Cc1ccncc1, -46, -45
C=C(O)OCC(=O)N=Cc1ccncc1: CC(=O)OCC(=O)N=Cc1ccncc1, -117, -120
C=C(O)OC=C(O)N=Cc1ccncc1: CC(=O)OCC(=O)N=Cc1ccncc1, -155, -157
CC#Cc1ccc(N=C(C)O)cc1: CC#Cc1ccc(NC(C)=O)cc1, -41, -43
C=C(O)Nc1ccc(C#CC)cc1: CC#Cc1ccc(NC(C)=O)cc1, -101, -103